Geometry, calculated (isolated molecules, Å, at the energy minimum):

26
C10H15P
H 2.811 0.800 -3.492
H -0.546 -2.032 -0.856
C -0.305 -2.565 2.871
C 0.026 0.968 0.587
H 1.287 0.873 2.408
C -0.966 1.865 -0.017
H -1.758 -2.463 0.366
H -1.705 2.972 -1.636
C -0.467 -0.146 1.497
H -0.432 -3.579 -0.013
H 0.103 -2.085 3.759
C 0.102 1.971 -2.211
P 0.370 -1.749 1.370
H 1.603 0.721 -4.774
H -1.539 -0.165 1.666
C 2.002 1.344 -3.976
H -1.395 -2.512 2.907
C 0.960 1.685 -3.014
H 2.420 2.244 -4.425
H -0.298 1.749 2.637
H -1.793 2.174 0.612
H 0.877 0.729 -0.036
C -0.702 -2.530 0.100
C 0.273 1.029 2.069
H -0.002 -3.612 2.883
C -0.923 2.314 -1.282

Structure: CC#C/C=C\[C@H]1C[C@@H]1P(C)C